# Conformers (computed, gas phase, atoms numbered as in the SMILES, hydrogens last, from a machine-learned potential, ±0.004 eV)

## CCNC(=O)[C@H](N)S(C)(=O)=O

conformer: shape | energy above the lowest (eV)
1: C1-C2-N3-C4 -85°; C2-N3-C4-O5 -3°; N3-C4-C6-N7 -11°; C4-C6-N7-H19 -76°; C4-C6-S8-C9 -58° | 0.000
2: C1-C2-N3-C4 81°; C2-N3-C4-O5 3°; N3-C4-C6-N7 -9°; C4-C6-N7-H19 167°; C4-C6-S8-C9 -57° | 0.001
3: C1-C2-N3-C4 -113°; C2-N3-C4-O5 -2°; N3-C4-C6-N7 -12°; C4-C6-N7-H19 -76°; C4-C6-S8-C9 -59° | 0.011
4: C1-C2-N3-C4 -146°; C2-N3-C4-O5 5°; N3-C4-C6-N7 -160°; C4-C6-N7-H19 -157°; C4-C6-S8-C9 50° | 0.027
5: C1-C2-N3-C4 -82°; C2-N3-C4-O5 3°; N3-C4-C6-N7 172°; C4-C6-N7-H19 -46°; C4-C6-S8-C9 -178°; hydrogen bond N3-H···O10 2.04 Å | 0.058

## CS(=O)(=O)CF

conformer: shape; energy above the lowest (eV)
1: C1-S2-C5-F6 59°; 0.000
2: C1-S2-C5-F6 179°; 0.163

## N#Cc1ccc(C2CC2)cc1

1: C5-C6-C7-C8 36°; 0.000
2: C5-C6-C7-C8 -125°; 0.054

## C#CCBc1ccc(C)cc1

conformer: shape | energy above the lowest (eV)
1: C2-C3-B4-C5 -96°; C3-B4-C5-C6 -178° | 0.000
2: C2-C3-B4-C5 180°; C3-B4-C5-C6 0° | 0.007